**Acidities, calculated (gas phase, 298.15 K, machine-learned potential, ±1.6 kJ/mol)**

**ON1CC1**

ion formed,atom,deprotonation enthalpy (kJ/mol)
[O-]N1CC1,O,1567.5

**SC1CN1Br**

ion formed,atom,deprotonation enthalpy (kJ/mol)
[S-]C1CN1Br,S,1412.0

**SN1CC1**

ion formed,atom,deprotonation enthalpy (kJ/mol)
[S-]N1CC1,S,1466.6